Enthalpies of homolysis (computed, isolated molecules, 298.15 K, machine-learned potential, ±2 kJ/mol)

O=C(O)C(S)Cc1cccs1

bond: radicals formed, enthalpy of homolysis (kJ/mol)
C-C: O=C(O)[CH]S + [CH2]c1cccs1, 249
C-S: O=C(O)[CH]Cc1cccs1 + [SH], 283
C-H: O=C(O)[C](S)Cc1cccs1 + [H], 352
C-C: O=[C]O + S[CH]Cc1cccs1, 353
C-H: O=C(O)C(S)[CH]c1cccs1 + [H], 360
S-H: O=C(O)C([S])Cc1cccs1 + [H], 369
C-C: [CH2]C(S)C(=O)O + [c]1cccs1, 450
O-H: [O]C(=O)C(S)Cc1cccs1 + [H], 450
C-O: O=[C]C(S)Cc1cccs1 + [OH], 458
C-H: O=C(O)C(S)Cc1c[c]cs1 + [H], 481
C-H: O=C(O)C(S)Cc1[c]ccs1 + [H], 483
C-H: O=C(O)C(S)Cc1cc[c]s1 + [H], 492

O=C(O)CC(C(=O)O)c1ccc(Cl)cc1

C-C: [CH2]C(=O)O + O=C(O)[CH]c1ccc(Cl)cc1, 293
C-C: O=C(O)C[CH]c1ccc(Cl)cc1 + O=[C]O, 334
C-H: O=C(O)C[C](C(=O)O)c1ccc(Cl)cc1 + [H], 363
C-C: O=[C]O + [CH2]C(C(=O)O)c1ccc(Cl)cc1, 395
C-H: O=C(O)[CH]C(C(=O)O)c1ccc(Cl)cc1 + [H], 401
C-Cl: O=C(O)CC(C(=O)O)c1cc[c]cc1 + [Cl], 406
C-C: O=C(O)[CH]CC(=O)O + Clc1cc[c]cc1, 407
C-O: O=[C]CC(C(=O)O)c1ccc(Cl)cc1 + [OH], 461
C-O: O=[C]C(CC(=O)O)c1ccc(Cl)cc1 + [OH], 462
O-H: [O]C(=O)CC(C(=O)O)c1ccc(Cl)cc1 + [H], 464
O-H: [O]C(=O)C(CC(=O)O)c1ccc(Cl)cc1 + [H], 465
C-H: O=C(O)CC(C(=O)O)c1[c]cc(Cl)cc1 + [H], 474
C-H: O=C(O)CC(C(=O)O)c1c[c]c(Cl)cc1 + [H], 479

O=C(O)CC(CB(O)O)C(=O)O

C-C: [CH2]C(=O)O + O=C(O)[CH]CB(O)O, 313
C-C: O=C(O)[CH]CC(=O)O + [CH2]B(O)O, 336
C-H: O=C(O)C[C](CB(O)O)C(=O)O + [H], 363
C-C: O=C(O)C[CH]CB(O)O + O=[C]O, 369
C-C: O=[C]O + [CH2]C(CB(O)O)C(=O)O, 386
C-H: O=C(O)[CH]C(CB(O)O)C(=O)O + [H], 392
C-H: O=C(O)CC([CH]B(O)O)C(=O)O + [H], 399
C-B: [CH2]C(CC(=O)O)C(=O)O + O[B]O, 444
C-O: O=[C]CC(CB(O)O)C(=O)O + [OH], 457
O-H: [O]C(=O)C(CB(O)O)CC(=O)O + [H], 462
O-H: [O]C(=O)CC(CB(O)O)C(=O)O + [H], 463
C-O: O=[C]C(CB(O)O)CC(=O)O + [OH], 464
O-H: [O]B(O)CC(CC(=O)O)C(=O)O + [H], 488
B-O: O=C(O)CC(C[B]O)C(=O)O + [OH], 637

O=C(O)CC(CC(=O)O)C(=O)O

C-C: [CH2]C(=O)O + O=C(O)[CH]CC(=O)O, 334
C-C: O=C(O)C[CH]CC(=O)O + O=[C]O, 384
C-H: O=C(O)C[C](CC(=O)O)C(=O)O + [H], 386
C-C: O=[C]O + [CH2]C(CC(=O)O)C(=O)O, 394
C-H: O=C(O)[CH]C(CC(=O)O)C(=O)O + [H], 397
O-H: [O]C(=O)C(CC(=O)O)CC(=O)O + [H], 458
C-O: O=[C]CC(CC(=O)O)C(=O)O + [OH], 459
O-H: [O]C(=O)CC(CC(=O)O)C(=O)O + [H], 460
C-O: O=[C]C(CC(=O)O)CC(=O)O + [OH], 461

O=C(O)CCC(F)(F)F

C-C: [CH2]C(=O)O + [CH2]C(F)(F)F, 374
C-C: O=[C]O + [CH2]CC(F)(F)F, 391
C-H: O=C(O)[CH]CC(F)(F)F + [H], 401
C-C: [CH2]CC(=O)O + F[C](F)F, 423
C-H: O=C(O)C[CH]C(F)(F)F + [H], 430
C-O: O=[C]CCC(F)(F)F + [OH], 461
O-H: [O]C(=O)CCC(F)(F)F + [H], 464
C-F: O=C(O)CC[C](F)F + [F], 535

O=C(O)CCCC(=O)O

C-C: [CH2]C(=O)O + [CH2]CC(=O)O, 364
C-C: O=[C]O + [CH2]CCC(=O)O, 393
C-H: O=C(O)[CH]CCC(=O)O + [H], 396
C-H: O=C(O)C[CH]CC(=O)O + [H], 422
C-O: O=[C]CCCC(=O)O + [OH], 459
O-H: [O]C(=O)CCCC(=O)O + [H], 460